Electron affinities of radicals, computed (gas phase, 298.15 K, from a machine-learned potential, ±2 kJ/mol):

| radical | anion | electron affinity (kJ/mol) |
| --- | --- | --- |
| [NH]c1ccc(COCOCc2ccccc2)cc1 | [NH-]c1ccc(COCOCc2ccccc2)cc1 | 176 |
| [O]C(=O)CCOCOCO | O=C([O-])CCOCOCO | 388 |
| O=C(O)[CH]COCOCO | O=C(O)[CH-]COCOCO | 234 |
| [O]C(=O)CCOCOCOc1ccccc1 | O=C([O-])CCOCOCOc1ccccc1 | 365 |
| O=C(O)[CH]COCOCOc1ccccc1 | O=C(O)[CH-]COCOCOc1ccccc1 | 234 |
| [O]C(=O)COCOCC1CCC1 | O=C([O-])COCOCC1CCC1 | 355 |
| O=C(O)[CH]OCOCC1CCC1 | O=C(O)[CH-]OCOCC1CCC1 | 149 |
| O=C[CH]OCOCc1ccccc1 | O=C[CH-]OCOCc1ccccc1 | 165 |
| [O]B(O)COCOCc1ccncc1 | [O-]B(O)COCOCc1ccncc1 | 362 |
| [O]CCCOCOCC1CCC1 | [O-]CCCOCOCC1CCC1 | 213 |
| [O]CCOCOCc1ccc(F)cc1 | [O-]CCOCOCc1ccc(F)cc1 | 237 |